**Effects of one substituent (calculated, isolated molecules, 298.15 K, ±0.02 eV)**

Bond dissociation enthalpy

substituent: molecule | product | bond dissociation enthalpy (eV)
- silyl: CS(=O)(=O)OCC[SiH3] | CS([O])(=O)=O + [CH2]C[SiH3] | 3.736
- methylthio: CSCCOS(C)(=O)=O | [CH2]CSC + CS([O])(=O)=O | 3.810
- vinyl: C=CCCOS(C)(=O)=O | [CH2]CC=C + CS([O])(=O)=O | 3.830
- ethyl: CCCCOS(C)(=O)=O | [CH2]CCC + CS([O])(=O)=O | 3.841
- propynyl: CC#CCCOS(C)(=O)=O | [CH2]CC#CC + CS([O])(=O)=O | 3.845
- oxiranyl: CS(=O)(=O)OCCC1CO1 | CS([O])(=O)=O + [CH2]CC1CO1 | 3.870
- amino: CS(=O)(=O)OCCN | CS([O])(=O)=O + [CH2]CN | 3.886
- 4-fluorophenyl: CS(=O)(=O)OCCc1ccc(F)cc1 | CS([O])(=O)=O + [CH2]Cc1ccc(F)cc1 | 3.892

- vinyl: C=CC1CCC=C1[Si](C)(C)C | C=C[C]1CCC=C1[Si](C)(C)C + [H] | 3.224
- acetyl: CC(=O)C1CCC=C1[Si](C)(C)C | CC(=O)[C]1CCC=C1[Si](C)(C)C + [H] | 3.344
- 4-cyanophenyl: C[Si](C)(C)C1=CCCC1c1ccc(C#N)cc1 | C[Si](C)(C)C1=CCC[C]1c1ccc(C#N)cc1 + [H] | 3.469
- dimethylphosphino: CP(C)C1CCC=C1[Si](C)(C)C | CP(C)[C]1CCC=C1[Si](C)(C)C + [H] | 3.570
- phenoxy: C[Si](C)(C)C1=CCCC1Oc1ccccc1 | C[Si](C)(C)C1=CCC[C]1Oc1ccccc1 + [H] | 3.643
- H: C[Si](C)(C)C1=CCCC1 | C[Si](C)(C)C1=CCC[CH]1 + [H] | 3.697

Hydrolysis of the C(=O)-O bond with O

substituent: molecule | product | reaction enthalpy (eV)
- bromo: [N-]=[N+]=CCC(=O)OCBr | OCBr + [N-]=[N+]=CCC(=O)O | 0.032
- acetyl: CC(=O)COC(=O)CC=[N+]=[N-] | CC(=O)CO + [N-]=[N+]=CCC(=O)O | 0.051
- carboxy: [N-]=[N+]=CCC(=O)OCC(=O)O | O=C(O)CO + [N-]=[N+]=CCC(=O)O | 0.068
- cyclopropyl: [N-]=[N+]=CCC(=O)OCC1CC1 | OCC1CC1 + [N-]=[N+]=CCC(=O)O | 0.189
- phenyl: [N-]=[N+]=CCC(=O)OCc1ccccc1 | OCc1ccccc1 + [N-]=[N+]=CCC(=O)O | 0.197
- H: COC(=O)CC=[N+]=[N-] | CO + [N-]=[N+]=CCC(=O)O | 0.216